## Enthalpies of homolysis, calculated (gas phase, 298.15 K, ±1.9 kJ/mol)

### C=CC(=N)CC(C)=O

| bond | radicals formed | enthalpy of homolysis (kJ/mol) |
| --- | --- | --- |
| C-C | vinyl radical, [CH]=C + CC(=O)C[C]=N | 425.4 |
| C-C | C=C[C]=N + [CH2]C(C)=O | 346.2 |
| C-C | [CH2]C(=N)C=C + acetyl radical, C[C]=O | 315.1 |
| C-C | C=CC(=N)C[C]=O + methyl radical, [CH3] | 358.5 |
| C-H | [CH]=CC(=N)CC(C)=O + hydrogen atom, [H] | 465.8 |
| C-H | C=[C]C(=N)CC(C)=O + hydrogen atom, [H] | 441.8 |
| N-H | C=CC(=[N])CC(C)=O + hydrogen atom, [H] | 383.2 |
| C-H | C=CC(=N)[CH]C(C)=O + hydrogen atom, [H] | 372.9 |
| C-H | [CH2]C(=O)CC(=N)C=C + hydrogen atom, [H] | 400.8 |

### O=C1OCC1C(F)(F)F

| bond | radicals formed | enthalpy of homolysis (kJ/mol) |
| --- | --- | --- |
| C-C | O=C1[CH]CO1 + F[C](F)F | 400.5 |
| C-F | O=C1OCC1[C](F)F + fluorine atom, [F] | 526.6 |
| C-H | O=C1O[CH]C1C(F)(F)F + hydrogen atom, [H] | 428.6 |
| C-H | O=C1OC[C]1C(F)(F)F + hydrogen atom, [H] | 431.8 |

### C#CC(C)O

| bond | radicals formed | enthalpy of homolysis (kJ/mol) |
| --- | --- | --- |
| C-C | [C]#C + C[CH]O | 498.6 |
| C-C | C#C[CH]O + methyl radical, [CH3] | 316.4 |
| C-O | C#C[CH]C + hydroxyl radical, [OH] | 344.7 |
| C-H | [C]#CC(C)O + hydrogen atom, [H] | 557.3 |
| C-H | C#C[C](C)O + hydrogen atom, [H] | 345.4 |
| C-H | C#CC([CH2])O + hydrogen atom, [H] | 432.8 |
| O-H | C#CC(C)[O] + hydrogen atom, [H] | 449.9 |